Calculated geometry (gas phase, Å, at the energy minimum)

40
C14H20ClN3O2
H -1.1488 -3.3613 0.3185
H 0.3261 3.0196 0.4516
N 3.3185 1.9649 -2.4146
H 5.0132 0.8302 0.8826
H -2.0055 -2.6858 -2.4107
N -2.6747 -1.0087 1.3398
H -1.7101 0.6543 2.2730
C -0.9631 1.1163 -0.6441
H 2.0155 1.1412 1.7208
C -1.5355 -0.2810 -0.8434
H -3.4059 0.3687 2.7072
H -1.6530 1.7700 -0.1116
N 4.5747 1.4737 -2.4100
C -2.5494 -1.9679 2.4269
H -1.5868 -1.8768 2.9567
C 2.1972 1.9556 1.0249
H -2.6382 -2.9837 2.0515
H 2.4523 2.8555 1.5848
H -3.3512 -1.8000 3.1432
C 5.1284 1.0869 -1.2715
H -2.7611 -2.9349 -0.2451
C 0.9642 2.1898 0.1461
H -0.4123 -3.2406 -1.9265
O 1.4558 2.5344 -1.1613
H -0.6261 -1.1222 0.8592
C 4.5032 1.1562 -0.0126
C 2.7160 2.0365 -1.2570
C -1.7144 -2.6331 -0.2595
C 3.2346 1.6596 -0.0120
O 0.2505 1.0017 0.0949
C -1.1942 -2.5173 -1.7056
Cl -3.1739 -0.0397 -1.5491
C -0.6873 -1.0826 -1.8255
H -0.7629 1.5466 -1.6267
H 0.3485 -1.0076 -1.4871
C -2.6915 0.3368 1.8867
C -1.6107 -1.2290 0.3710
H 6.1326 0.6998 -1.3692
H -3.0288 1.0436 1.1342
H -0.7458 -0.6698 -2.8306

Structure: CN(C)[C@H]1CCC[C@]1(Cl)CO[C@H]1Cc2ccnnc2O1